Calculated conformers (isolated molecules, atoms numbered as in the SMILES, hydrogens last, ±0.1 kcal/mol):

CC(=O)/C=C/[C@@H]1C[C@H]1CC#N

conformer  shape                                                 relative energy (kcal/mol)
1          C1-C2-C4-C5 1°; C4-C5-C6-C7 -146°; C7-C8-C9-C10 -84°  0.00
2          C1-C2-C4-C5 1°; C4-C5-C6-C7 -10°; C7-C8-C9-C10 150°   0.97
3          C1-C2-C4-C5 1°; C4-C5-C6-C7 34°; C7-C8-C9-C10 -83°    1.50
4          C1-C2-C4-C5 -3°; C4-C5-C6-C7 75°; C7-C8-C9-C10 152°   1.67

CC(=O)/C=C/[C@@H]1C[C@H]1CC(C)=O

conformer  shape                                                                       relative energy (kcal/mol)
1          C1-C2-C4-C5 0°; C4-C5-C6-C7 -147°; C7-C8-C9-C10 -90°; C8-C9-C10-C11 171°    0.00
2          C1-C2-C4-C5 -176°; C4-C5-C6-C7 99°; C7-C8-C9-C10 159°; C8-C9-C10-C11 -173°  1.54
3          C1-C2-C4-C5 -1°; C4-C5-C6-C7 94°; C7-C8-C9-C10 158°; C8-C9-C10-C11 -175°    1.71
4          C1-C2-C4-C5 -1°; C4-C5-C6-C7 76°; C7-C8-C9-C10 -89°; C8-C9-C10-C11 65°      2.57

CC(=O)/C=C/[C@@H]1C[C@H]1CCO

conformer  shape                                                                                           relative energy (kcal/mol)
1          C1-C2-C4-C5 179°; C4-C5-C6-C7 -152°; C7-C8-C9-C10 156°; C8-C9-C10-O11 -62°; C9-C10-O11-H25 61°  0.00
2          C1-C2-C4-C5 1°; C4-C5-C6-C7 31°; C7-C8-C9-C10 -86°; C8-C9-C10-O11 65°; C9-C10-O11-H25 -60°      1.80
3          C1-C2-C4-C5 1°; C4-C5-C6-C7 86°; C7-C8-C9-C10 154°; C8-C9-C10-O11 62°; C9-C10-O11-H25 -176°     2.08
4          C1-C2-C4-C5 177°; C4-C5-C6-C7 23°; C7-C8-C9-C10 158°; C8-C9-C10-O11 -63°; C9-C10-O11-H25 62°    2.13
5          C1-C2-C4-C5 180°; C4-C5-C6-C7 24°; C7-C8-C9-C10 -85°; C8-C9-C10-O11 -61°; C9-C10-O11-H25 -66°   2.67